## Computed tautomers (gas phase, 298.15 K, from a machine-learned potential, ±0.02 eV)

tautomer A: tautomer B | ΔH (A to B) (eV) | ΔG (A to B) (eV)
COC(=O)CNC(=O)CC#N: COC(O)=CNC(O)=CC#N | 1.815 | 1.814
COC(=O)CNC(=O)CC#N: COC(O)=CN=C(O)CC#N | 1.521 | 1.562
COC(=O)CNC(=O)CC#N: COC(=O)CNC(O)=CC#N | 0.630 | 0.644
COC(=O)CNC(=O)CC#N: COC(=O)CN=C(O)CC#N | 0.625 | 0.674
COC(=O)CNC(=O)CC(=O)O: COC(O)=CN=C(O)C=C(O)O | 2.062 | 2.076
COC(=O)CNC(=O)CC(=O)O: COC(=O)CN=C(O)CC(=O)O | 0.569 | 0.604
COC(=O)CNC(=O)CC(=O)O: COC(=O)CN=C(O)C=C(O)O | 0.971 | 1.034
COC(=O)CNC(=O)CC(=O)O: COC(O)=CN=C(O)CC(=O)O | 1.473 | 1.479